## Bond dissociation enthalpy by substituent, computed (gas phase, 298.15 K, from a machine-learned potential, ±0.02 eV)

substituent: molecule; product; bond dissociation enthalpy (eV)
methylthio: CSC(O)C(=O)OCNC(C)=O; CSC([O])C(=O)OCNC(C)=O + [H]; 4.576
mercapto: CC(=O)NCOC(=O)C(O)S; CC(=O)NCOC(=O)C([O])S + [H]; 4.599
hydroxy: CC(=O)NCOC(=O)C(O)O; CC(=O)NCOC(=O)C([O])O + [H]; 4.650
amino: CC(=O)NCOC(=O)C(N)O; CC(=O)NCOC(=O)C(N)[O] + [H]; 4.678
acetyl: CC(=O)NCOC(=O)C(O)C(C)=O; CC(=O)NCOC(=O)C([O])C(C)=O + [H]; 4.693
tert-butyl: CC(=O)NCOC(=O)C(O)C(C)(C)C; CC(=O)NCOC(=O)C([O])C(C)(C)C + [H]; 4.702
fluoro: CC(=O)NCOC(=O)C(O)F; CC(=O)NCOC(=O)C([O])F + [H]; 4.715
methoxy: COC(O)C(=O)OCNC(C)=O; COC([O])C(=O)OCNC(C)=O + [H]; 4.721
formyl: CC(=O)NCOC(=O)C(O)C=O; CC(=O)NCOC(=O)C([O])C=O + [H]; 4.725
aminomethyl: CC(=O)NCOC(=O)C(O)CN; CC(=O)NCOC(=O)C([O])CN + [H]; 4.729
H: CC(=O)NCOC(=O)CO; CC(=O)NCOC(=O)C[O] + [H]; 4.747
acetamido: CC(=O)NCOC(=O)C(O)NC(C)=O; CC(=O)NCOC(=O)C([O])NC(C)=O + [H]; 4.763
acetoxy: CC(=O)NCOC(=O)C(O)OC(C)=O; CC(=O)NCOC(=O)C([O])OC(C)=O + [H]; 4.767
ethyl: CCC(O)C(=O)OCNC(C)=O; CCC([O])C(=O)OCNC(C)=O + [H]; 4.774
methyl: CC(=O)NCOC(=O)C(C)O; CC(=O)NCOC(=O)C(C)[O] + [H]; 4.781
phenyl: CC(=O)NCOC(=O)C(O)c1ccccc1; CC(=O)NCOC(=O)C([O])c1ccccc1 + [H]; 4.786
isopropyl: CC(=O)NCOC(=O)C(O)C(C)C; CC(=O)NCOC(=O)C([O])C(C)C + [H]; 4.802
nitro: CC(=O)NCOC(=O)C(O)[N+](=O)[O-]; CC(=O)NCOC(=O)C([O])[N+](=O)[O-] + [H]; 4.804
dimethylamino: CC(=O)NCOC(=O)C(O)N(C)C; CC(=O)NCOC(=O)C([O])N(C)C + [H]; 4.804
cyclopropyl: CC(=O)NCOC(=O)C(O)C1CC1; CC(=O)NCOC(=O)C([O])C1CC1 + [H]; 4.806
bromo: CC(=O)NCOC(=O)C(O)Br; CC(=O)NCOC(=O)C([O])Br + [H]; 4.807
benzyl: CC(=O)NCOC(=O)C(O)Cc1ccccc1; CC(=O)NCOC(=O)C([O])Cc1ccccc1 + [H]; 4.813
chloro: CC(=O)NCOC(=O)C(O)Cl; CC(=O)NCOC(=O)C([O])Cl + [H]; 4.815
carbamoyl: CC(=O)NCOC(=O)C(O)C(N)=O; CC(=O)NCOC(=O)C([O])C(N)=O + [H]; 4.830
hydroxymethyl: CC(=O)NCOC(=O)C(O)CO; CC(=O)NCOC(=O)C([O])CO + [H]; 4.839
vinyl: C=CC(O)C(=O)OCNC(C)=O; C=CC([O])C(=O)OCNC(C)=O + [H]; 4.841
ethynyl: C#CC(O)C(=O)OCNC(C)=O; C#CC([O])C(=O)OCNC(C)=O + [H]; 4.854
carboxy: CC(=O)NCOC(=O)C(O)C(=O)O; CC(=O)NCOC(=O)C([O])C(=O)O + [H]; 4.874
cyano: CC(=O)NCOC(=O)C(O)C#N; CC(=O)NCOC(=O)C([O])C#N + [H]; 4.891
methoxycarbonyl: COC(=O)C(O)C(=O)OCNC(C)=O; COC(=O)C([O])C(=O)OCNC(C)=O + [H]; 4.891
trifluoromethyl: CC(=O)NCOC(=O)C(O)C(F)(F)F; CC(=O)NCOC(=O)C([O])C(F)(F)F + [H]; 4.913

2-furyl: O=C(O)CC(=O)SCc1ccco1; O=C(O)CC(=O)S[CH]c1ccco1 + [H]; 3.655
trimethylsilyl: C[Si](C)(C)CSC(=O)CC(=O)O; C[Si](C)(C)[CH]SC(=O)CC(=O)O + [H]; 4.027
amino: NCSC(=O)CC(=O)O; N[CH]SC(=O)CC(=O)O + [H]; 4.066
chloro: O=C(O)CC(=O)SCCl; O=C(O)CC(=O)S[CH]Cl + [H]; 4.100
H: CSC(=O)CC(=O)O; [CH2]SC(=O)CC(=O)O + [H]; 4.161
ethyl: CCCSC(=O)CC(=O)O; CC[CH]SC(=O)CC(=O)O + [H]; 4.181
carboxymethyl: O=C(O)CCSC(=O)CC(=O)O; O=C(O)C[CH]SC(=O)CC(=O)O + [H]; 4.234

bromo: CC(CBr)CC1CC1; C[CH]CBr + [CH2]C1CC1; 3.586
tert-butyl: CC(CC1CC1)CC(C)(C)C; C[CH]CC(C)(C)C + [CH2]C1CC1; 3.587
methylsulfonyl: CC(CC1CC1)CS(C)(=O)=O; C[CH]CS(C)(=O)=O + [CH2]C1CC1; 3.607
methylthio: CSCC(C)CC1CC1; C[CH]CSC + [CH2]C1CC1; 3.636
aminomethyl: CC(CCN)CC1CC1; C[CH]CCN + [CH2]C1CC1; 3.640
hydroxymethyl: CC(CCO)CC1CC1; C[CH]CCO + [CH2]C1CC1; 3.648
isopropyl: CC(C)CC(C)CC1CC1; C[CH]CC(C)C + [CH2]C1CC1; 3.649
methyl: CCC(C)CC1CC1; C[CH]CC + [CH2]C1CC1; 3.653
ethyl: CCCC(C)CC1CC1; C[CH]CCC + [CH2]C1CC1; 3.654
mercapto: CC(CS)CC1CC1; C[CH]CS + [CH2]C1CC1; 3.655
trifluoromethyl: CC(CC1CC1)CC(F)(F)F; C[CH]CC(F)(F)F + [CH2]C1CC1; 3.667
cyclopropyl: CC(CC1CC1)CC1CC1; C[CH]CC1CC1 + [CH2]C1CC1; 3.668
chloro: CC(CCl)CC1CC1; C[CH]CCl + [CH2]C1CC1; 3.670
H: CC(C)CC1CC1; C[CH]C + [CH2]C1CC1; 3.672
dimethylamino: CC(CC1CC1)CN(C)C; C[CH]CN(C)C + [CH2]C1CC1; 3.680
formyl: CC(CC=O)CC1CC1; C[CH]CC=O + [CH2]C1CC1; 3.690
benzyl: CC(CCc1ccccc1)CC1CC1; C[CH]CCc1ccccc1 + [CH2]C1CC1; 3.691
acetyl: CC(=O)CC(C)CC1CC1; C[CH]CC(C)=O + [CH2]C1CC1; 3.699
amino: CC(CN)CC1CC1; C[CH]CN + [CH2]C1CC1; 3.699
carbamoyl: CC(CC(N)=O)CC1CC1; C[CH]CC(N)=O + [CH2]C1CC1; 3.700
hydroxy: CC(CO)CC1CC1; C[CH]CO + [CH2]C1CC1; 3.701
vinyl: C=CCC(C)CC1CC1; C=CC[CH]C + [CH2]C1CC1; 3.702
carboxy: CC(CC(=O)O)CC1CC1; C[CH]CC(=O)O + [CH2]C1CC1; 3.706
fluoro: CC(CF)CC1CC1; C[CH]CF + [CH2]C1CC1; 3.708
methoxycarbonyl: COC(=O)CC(C)CC1CC1; C[CH]CC(=O)OC + [CH2]C1CC1; 3.714
acetamido: CC(=O)NCC(C)CC1CC1; C[CH]CNC(C)=O + [CH2]C1CC1; 3.717
nitro: CC(CC1CC1)C[N+](=O)[O-]; C[CH]C[N+](=O)[O-] + [CH2]C1CC1; 3.718
phenyl: CC(Cc1ccccc1)CC1CC1; C[CH]Cc1ccccc1 + [CH2]C1CC1; 3.722
acetoxy: CC(=O)OCC(C)CC1CC1; C[CH]COC(C)=O + [CH2]C1CC1; 3.733
methoxy: COCC(C)CC1CC1; C[CH]COC + [CH2]C1CC1; 3.746
ethynyl: C#CCC(C)CC1CC1; C#CC[CH]C + [CH2]C1CC1; 3.763
cyano: CC(CC#N)CC1CC1; C[CH]CC#N + [CH2]C1CC1; 3.775